Bond dissociation enthalpy by substituent, computed (isolated molecules, 298.15 K, machine-learned potential, ±0.02 eV):

substituent,molecule,product,bond dissociation enthalpy (eV)
hydroxymethyl,O=C(OCCO)OCc1ccco1,[O]C(=O)OCCO + [CH2]c1ccco1,3.165
bromo,O=C(OCBr)OCc1ccco1,[O]C(=O)OCBr + [CH2]c1ccco1,3.247
H,COC(=O)OCc1ccco1,COC([O])=O + [CH2]c1ccco1,3.166
4-fluorophenyl,O=C(OCc1ccc(F)cc1)OCc1ccco1,[O]C(=O)OCc1ccc(F)cc1 + [CH2]c1ccco1,3.178
methylthio,CSCOC(=O)OCc1ccco1,CSCOC([O])=O + [CH2]c1ccco1,3.146
dimethylphosphino,CP(C)COC(=O)OCc1ccco1,CP(C)COC([O])=O + [CH2]c1ccco1,3.162

substituent,molecule,product,bond dissociation enthalpy (eV)
H,COC(=O)CCN,CO[C]=O + [CH2]CN,4.139
chloro,NCCC(=O)OCCl,[CH2]CN + O=[C]OCCl,4.181
isopropyl,CC(C)COC(=O)CCN,CC(C)CO[C]=O + [CH2]CN,4.119
methoxycarbonyl,COC(=O)COC(=O)CCN,COC(=O)CO[C]=O + [CH2]CN,4.221
ethyl,CCCOC(=O)CCN,CCCO[C]=O + [CH2]CN,4.117
tert-butyl,CC(C)(C)COC(=O)CCN,CC(C)(C)CO[C]=O + [CH2]CN,4.122
carboxy,NCCC(=O)OCC(=O)O,[CH2]CN + O=[C]OCC(=O)O,4.272
bromo,NCCC(=O)OCBr,[CH2]CN + O=[C]OCBr,4.194
acetoxy,CC(=O)OCOC(=O)CCN,CC(=O)OCO[C]=O + [CH2]CN,4.120
carbamoyl,NCCC(=O)OCC(N)=O,[CH2]CN + NC(=O)CO[C]=O,4.267
cyclopropyl,NCCC(=O)OCC1CC1,[CH2]CN + O=[C]OCC1CC1,4.115
acetyl,CC(=O)COC(=O)CCN,CC(=O)CO[C]=O + [CH2]CN,4.219

substituent,molecule,product,bond dissociation enthalpy (eV)
mercapto,O=C(NCS)OC[N+](=O)[O-],O=C(NCS)O[CH][N+](=O)[O-] + [H],4.327
cyano,N#CCNC(=O)OC[N+](=O)[O-],N#CCNC(=O)O[CH][N+](=O)[O-] + [H],4.354
acetamido,CC(=O)NCNC(=O)OC[N+](=O)[O-],CC(=O)NCNC(=O)O[CH][N+](=O)[O-] + [H],4.287
methyl,CCNC(=O)OC[N+](=O)[O-],CCNC(=O)O[CH][N+](=O)[O-] + [H],4.308
H,CNC(=O)OC[N+](=O)[O-],CNC(=O)O[CH][N+](=O)[O-] + [H],4.208
chloro,O=C(NCCl)OC[N+](=O)[O-],O=C(NCCl)O[CH][N+](=O)[O-] + [H],4.352
acetoxy,CC(=O)OCNC(=O)OC[N+](=O)[O-],CC(=O)OCNC(=O)O[CH][N+](=O)[O-] + [H],4.238
carbamoyl,NC(=O)CNC(=O)OC[N+](=O)[O-],NC(=O)CNC(=O)O[CH][N+](=O)[O-] + [H],4.295
methylsulfonyl,CS(=O)(=O)CNC(=O)OC[N+](=O)[O-],CS(=O)(=O)CNC(=O)O[CH][N+](=O)[O-] + [H],4.332
tert-butyl,CC(C)(C)CNC(=O)OC[N+](=O)[O-],CC(C)(C)CNC(=O)O[CH][N+](=O)[O-] + [H],4.196
ethynyl,C#CCNC(=O)OC[N+](=O)[O-],C#CCNC(=O)O[CH][N+](=O)[O-] + [H],4.327
trifluoromethyl,O=C(NCC(F)(F)F)OC[N+](=O)[O-],O=C(NCC(F)(F)F)O[CH][N+](=O)[O-] + [H],4.347